Conformers, calculated (gas phase, atoms numbered as in the SMILES, hydrogens last, from a machine-learned potential, ±0.004 eV)

**CO[C@@H]1C[C@](O)(CCO)CC[C@@H]1[Si](C)(C)C**

| conformer | shape | relative energy (eV) |
| --- | --- | --- |
| 1 | C1-O2-C3-C4 -157°; C4-C5-O6-H23 -78°; C4-C5-C7-C8 51°; C5-C7-C8-O9 58°; C7-C8-O9-H28 -176°; O2 on C3 equatorial; O6 on C5 axial; C7 on C5 equatorial; Si13 on C12 axial; hydrogen bond O6-H···O9 1.96 Å | 0.000 |
| 2 | C1-O2-C3-C4 -76°; C4-C5-O6-H23 -164°; C4-C5-C7-C8 -173°; C5-C7-C8-O9 -57°; C7-C8-O9-H28 178°; O2 on C3 equatorial; O6 on C5 axial; C7 on C5 equatorial; Si13 on C12 axial; hydrogen bond O6-H···O9 1.96 Å | 0.017 |
| 3 | C1-O2-C3-C4 -156°; C4-C5-O6-H23 177°; C4-C5-C7-C8 145°; C5-C7-C8-O9 51°; C7-C8-O9-H28 66°; O2 on C3 equatorial; O6 on C5 axial; C7 on C5 equatorial; Si13 on C12 axial; hydrogen bond O6-H···O9 2.21 Å | 0.112 |
| 4 | C1-O2-C3-C4 -69°; C4-C5-O6-H23 172°; C4-C5-C7-C8 57°; C5-C7-C8-O9 -83°; C7-C8-O9-H28 178°; O2 on C3 equatorial; O6 on C5 axial; C7 on C5 equatorial; Si13 on C12 axial | 0.147 |
| 5 | C1-O2-C3-C4 -79°; C4-C5-O6-H23 -73°; C4-C5-C7-C8 53°; C5-C7-C8-O9 58°; C7-C8-O9-H28 73°; hydrogen bond O6-H···O9 2.01 Å | 0.154 |

**C#Cc1cccc(OC)n1**

| conformer | shape | relative energy (eV) |
| --- | --- | --- |
| 1 | C6-C7-O8-C9 180° | 0.000 |
| 2 | C6-C7-O8-C9 0° | 0.196 |